**Calculated conformers (gas phase, atoms numbered as in the SMILES, hydrogens last, from a machine-learned potential, ±0.4 kJ/mol)**

**CS[C@H]1O[C@@H]1S(C)(=O)=O**

conformer,shape,ΔE (kJ/mol)
1,C1-S2-C3-O4 87°; O4-C5-S6-C7 63°,0.0
2,C1-S2-C3-O4 -174°; O4-C5-S6-C7 61°,6.6
3,C1-S2-C3-O4 84°; O4-C5-S6-C7 -163°,10.5
4,C1-S2-C3-O4 82°; O4-C5-S6-C7 -37°,10.8

**CS[C@H]1O[C@H]1[SiH3]**

conformer,shape,ΔE (kJ/mol)
1,C1-S2-C3-O4 76°,0.0
2,C1-S2-C3-O4 -164°,4.5

**CS[C@H]1O[C@@H]1[Si](C)(C)C**

conformer,shape,ΔE (kJ/mol)
1,C1-S2-C3-O4 81°; O4-C5-Si6-C7 72°,0.0
2,C1-S2-C3-O4 -157°; O4-C5-Si6-C7 72°,9.1

**CS[C@H]1O[C@H]1c1ccc(C#N)cc1**

conformer,shape,ΔE (kJ/mol)
1,C1-S2-C3-O4 86°; O4-C5-C6-C7 -172°,0.0
2,C1-S2-C3-O4 -151°; O4-C5-C6-C7 -171°,5.7